A distorted molecule: calculated forces (eV/Å, ±0.009) and positions (Å); atoms in the order of the SMILES, hydrogens last

N#Cc1ccc([C@H](NC(F)F)C(=O)O)cc1

Energy above the relaxed shape: 11.513 eV

atom Fx Fy Fz x y z
N1 -14.956 1.954 3.803 -5.293 0.665 1.732
C2 13.645 -3.233 -3.108 -4.270 0.575 1.462
C3 5.461 4.827 -2.150 -2.963 0.205 1.162
C4 -6.977 -3.803 1.984 -2.087 1.557 0.816
C5 7.376 -0.959 -0.618 -0.897 1.435 0.333
C6 -19.722 -0.447 5.711 -0.069 0.243 0.173
C7 15.870 3.520 6.600 1.031 -0.034 -0.319
N8 3.234 -6.723 -14.632 1.168 -0.335 -1.507
C9 -2.046 -5.292 6.601 2.389 0.172 -2.455
F10 0.753 0.701 0.792 3.563 -0.121 -1.862
F11 -0.065 7.794 -0.834 2.146 1.346 -2.559
C12 -3.989 15.382 0.610 1.982 -1.058 0.743
O13 3.281 -13.321 -3.147 2.218 -2.052 0.394
O14 -5.126 7.496 -6.700 2.605 -0.288 1.702
C15 8.315 -0.300 -0.093 -1.053 -0.991 0.310
C16 -3.604 1.631 0.070 -2.235 -0.990 0.943
H17 0.511 -0.150 0.208 -2.663 2.481 0.882
H18 -0.217 1.365 -0.607 -0.200 2.247 0.349
H19 -1.954 -2.390 -0.263 1.817 1.052 -0.147
H20 -0.836 2.548 1.343 1.219 -1.411 -1.783
H21 -0.748 -2.504 -3.915 2.474 -0.299 -3.320
H22 5.311 -8.875 7.894 2.882 -0.917 2.146
H23 -3.419 2.274 0.095 -0.231 -1.990 0.234
H24 -0.098 -1.492 0.357 -2.853 -1.835 1.036